## Computed conformers (isolated molecules, atoms numbered as in the SMILES, hydrogens last, machine-learned potential, ±0.1 kcal/mol)

### CN(/C=C/C1CCC1)CC1CCC1

{"conformer": "1", "shape": "C1-N2-C3-C4 8°; C3-C4-C5-C6 -127°; C1-N2-C9-C10 68°; N2-C9-C10-C11 -78°", "relative_energy_kcal_per_mol": 0.00}
{"conformer": "2", "shape": "C1-N2-C3-C4 -9°; C3-C4-C5-C6 123°; C1-N2-C9-C10 73°; N2-C9-C10-C11 64°", "relative_energy_kcal_per_mol": 0.54}
{"conformer": "3", "shape": "C1-N2-C3-C4 6°; C3-C4-C5-C6 129°; C1-N2-C9-C10 60°; N2-C9-C10-C11 71°", "relative_energy_kcal_per_mol": 0.70}
{"conformer": "4", "shape": "C1-N2-C3-C4 6°; C3-C4-C5-C6 -37°; C1-N2-C9-C10 66°; N2-C9-C10-C11 69°", "relative_energy_kcal_per_mol": 1.75}
{"conformer": "5", "shape": "C1-N2-C3-C4 5°; C3-C4-C5-C6 71°; C1-N2-C9-C10 70°; N2-C9-C10-C11 -74°", "relative_energy_kcal_per_mol": 2.09}

### CN(/C=C\C1CCC1)CCC(=O)O

{"conformer": "1", "shape": "C1-N2-C3-C4 -166°; C3-C4-C5-C6 143°; C1-N2-C9-C10 72°; N2-C9-C10-C11 59°; C9-C10-C11-O12 144°", "relative_energy_kcal_per_mol": 0.00}
{"conformer": "2", "shape": "C1-N2-C3-C4 -179°; C3-C4-C5-C6 98°; C1-N2-C9-C10 76°; N2-C9-C10-C11 177°; C9-C10-C11-O12 -9°", "relative_energy_kcal_per_mol": 0.97}
{"conformer": "3", "shape": "C1-N2-C3-C4 -1°; C3-C4-C5-C6 141°; C1-N2-C9-C10 -78°; N2-C9-C10-C11 80°; C9-C10-C11-O12 22°", "relative_energy_kcal_per_mol": 1.35}
{"conformer": "4", "shape": "C1-N2-C3-C4 -161°; C3-C4-C5-C6 168°; C1-N2-C9-C10 74°; N2-C9-C10-C11 -84°; C9-C10-C11-O12 -25°", "relative_energy_kcal_per_mol": 1.40}

### CN(/C=C/C1CCC1)CS(C)(=O)=O

{"conformer": "1", "shape": "C1-N2-C3-C4 1°; C3-C4-C5-C6 132°; C1-N2-C9-S10 70°; N2-C9-S10-C11 64°", "relative_energy_kcal_per_mol": 0.00}
{"conformer": "2", "shape": "C1-N2-C3-C4 169°; C3-C4-C5-C6 128°; C1-N2-C9-S10 94°; N2-C9-S10-C11 60°", "relative_energy_kcal_per_mol": 0.14}
{"conformer": "3", "shape": "C1-N2-C3-C4 -1°; C3-C4-C5-C6 -14°; C1-N2-C9-S10 -69°; N2-C9-S10-C11 -61°", "relative_energy_kcal_per_mol": 0.45}
{"conformer": "4", "shape": "C1-N2-C3-C4 -168°; C3-C4-C5-C6 -12°; C1-N2-C9-S10 72°; N2-C9-S10-C11 64°", "relative_energy_kcal_per_mol": 1.04}
{"conformer": "5", "shape": "C1-N2-C3-C4 169°; C3-C4-C5-C6 133°; C1-N2-C9-S10 95°; N2-C9-S10-C11 59°", "relative_energy_kcal_per_mol": 1.55}

### CN(/C=C\C1CCC1)C[S@@](C)=O

{"conformer": "1", "shape": "C1-N2-C3-C4 -156°; C3-C4-C5-C6 161°; C1-N2-C9-S10 70°; N2-C9-S10-C11 173°", "relative_energy_kcal_per_mol": 0.00}
{"conformer": "2", "shape": "C1-N2-C3-C4 -15°; C3-C4-C5-C6 -147°; C1-N2-C9-S10 76°; N2-C9-S10-C11 70°", "relative_energy_kcal_per_mol": 0.06}
{"conformer": "3", "shape": "C1-N2-C3-C4 -5°; C3-C4-C5-C6 108°; C1-N2-C9-S10 79°; N2-C9-S10-C11 -177°", "relative_energy_kcal_per_mol": 0.28}
{"conformer": "4", "shape": "C1-N2-C3-C4 166°; C3-C4-C5-C6 106°; C1-N2-C9-S10 69°; N2-C9-S10-C11 174°", "relative_energy_kcal_per_mol": 0.32}
{"conformer": "5", "shape": "C1-N2-C3-C4 -168°; C3-C4-C5-C6 156°; C1-N2-C9-S10 -64°; N2-C9-S10-C11 -53°", "relative_energy_kcal_per_mol": 0.94}

### CN(/C=C/[C@@H]1CO1)CB(O)O

{"conformer": "1", "shape": "C1-N2-C3-C4 -10°; C3-C4-C5-C6 -161°; C1-N2-C8-B9 75°; N2-C8-B9-O10 -161°; C8-B9-O10-H22 -177°", "relative_energy_kcal_per_mol": 0.00}
{"conformer": "2", "shape": "C1-N2-C3-C4 156°; C3-C4-C5-C6 -161°; C1-N2-C8-B9 -74°; N2-C8-B9-O10 151°; C8-B9-O10-H22 177°", "relative_energy_kcal_per_mol": 0.22}
{"conformer": "3", "shape": "C1-N2-C3-C4 5°; C3-C4-C5-C6 -158°; C1-N2-C8-B9 70°; N2-C8-B9-O10 22°; C8-B9-O10-H22 2°", "relative_energy_kcal_per_mol": 0.40}
{"conformer": "4", "shape": "C1-N2-C3-C4 -4°; C3-C4-C5-C6 -163°; C1-N2-C8-B9 -70°; N2-C8-B9-O10 159°; C8-B9-O10-H22 -3°", "relative_energy_kcal_per_mol": 3.21}
{"conformer": "5", "shape": "C1-N2-C3-C4 5°; C3-C4-C5-C6 -156°; C1-N2-C8-B9 68°; N2-C8-B9-O10 -158°; C8-B9-O10-H22 3°", "relative_energy_kcal_per_mol": 3.22}

### CN(/C=C/[C@@H]1CO1)CC1CC1

{"conformer": "1", "shape": "C1-N2-C3-C4 8°; C3-C4-C5-C6 -158°; C1-N2-C8-C9 67°; N2-C8-C9-C10 153°", "relative_energy_kcal_per_mol": 0.00}
{"conformer": "2", "shape": "C1-N2-C3-C4 -7°; C3-C4-C5-C6 66°; C1-N2-C8-C9 -65°; N2-C8-C9-C10 -152°", "relative_energy_kcal_per_mol": 0.69}
{"conformer": "3", "shape": "C1-N2-C3-C4 8°; C3-C4-C5-C6 76°; C1-N2-C8-C9 67°; N2-C8-C9-C10 152°", "relative_energy_kcal_per_mol": 0.82}
{"conformer": "4", "shape": "C1-N2-C3-C4 8°; C3-C4-C5-C6 74°; C1-N2-C8-C9 67°; N2-C8-C9-C10 -158°", "relative_energy_kcal_per_mol": 0.84}